## Acidities (computed, gas phase, 298.15 K, from a machine-learned potential, ±0.5 kcal/mol)

### CCOC1CC2NCCC21O

| ion formed | atom | deprotonation enthalpy (kcal/mol) |
| --- | --- | --- |
| CCOC1CC2NCCC21[O-] | O | 366.3 |
| CCOC1CC2[N-]CCC21O | N | 384.0 |

### CCOC1CCC(CO)C1

| ion formed | atom | deprotonation enthalpy (kcal/mol) |
| --- | --- | --- |
| CCOC1CCC(C[O-])C1 | O | 374.4 |

### CCOC1CCC(N)CC1

| ion formed | atom | deprotonation enthalpy (kcal/mol) |
| --- | --- | --- |
| CCOC1CCC([NH-])CC1 | N | 393.0 |

### CCOC1CCC(NC)C1F

| ion formed | atom | deprotonation enthalpy (kcal/mol) |
| --- | --- | --- |
| CCOC1CCC([N-]C)C1F | N | 383.7 |

### CCOC1CCC(O)N1

| ion formed | atom | deprotonation enthalpy (kcal/mol) |
| --- | --- | --- |
| CCOC1CCC([O-])N1 | O | 372.2 |
| CCOC1CCC(O)[N-]1 | N | 373.2 |

### CCOC1CCC(OC(=O)c2cncnc2NC)C1

| ion formed | atom | deprotonation enthalpy (kcal/mol) |
| --- | --- | --- |
| CCOC1CCC(OC(=O)c2cncnc2[N-]C)C1 | N | 350.8 |